Calculated bond strengths of CN(C)C1CCCC(N(C)C)C1 (isolated molecules, 298.15 K, ±0.5 kcal/mol)

| bond | radicals formed | bond dissociation enthalpy (kcal/mol) |
| --- | --- | --- |
| C-N | [CH3] + C[N]C1CCCC(N(C)C)C1 | 76.4 |
| C-N | C[N]C + CN(C)C1C[CH]CCC1 | 77.5 |
| C-H | [CH2]N(C)C1CCCC(N(C)C)C1 + [H] | 92.4 |
| C-H | CN(C)[C]1CCCC(N(C)C)C1 + [H] | 92.1 |
| C-H | CN(C)C1[CH]CCC(N(C)C)C1 + [H] | 98.8 |
| C-H | CN(C)C1C[CH]CC(N(C)C)C1 + [H] | 99.0 |
| C-H | CN(C)C1[CH]C(N(C)C)CCC1 + [H] | 98.1 |